Acidities of CC(=O)NCOCCF, computed (gas phase, 298.15 K, ±0.5 kcal/mol)

ion formed	atom	deprotonation enthalpy (kcal/mol)
CC(=O)[N-]COCCF	N	351.8
[CH2-]C(=O)NCOCCF	C	368.6